## Geometry and vibrations (calculated, isolated molecules, Å, at the energy minimum)

### NC(=O)[C@H]1CC[C@@H]2NCCC[C@@H]21, C9H16N2O

Harmonic vibrations (cm^-1): 28, 44, 133, 164, 190, 226, 267, 298, 331, 365, 378, 442, 495, 565, 591, 616, 652, 695, 741, 750, 807, 840, 870, 892, 902, 926, 942, 964, 998, 1020, 1057, 1071, 1080, 1091, 1105, 1135, 1157, 1185, 1199, 1237, 1249, 1273, 1288, 1297, 1305, 1332, 1338, 1356, 1366, 1370, 1376, 1393, 1398, 1428, 1482, 1489, 1489, 1500, 1503, 1507, 1626, 1763, 3015, 3021, 3023, 3035, 3043, 3048, 3061, 3065, 3066, 3074, 3087, 3114, 3127, 3501, 3605, 3747
Zero-point energy: 659.2 kJ/mol
Entropy at 298.15 K (vibrations below 60 cm^-1 counted as 60): 431.5 J/(mol K)
Rotational constants (GHz): 1.535, 0.765, 0.588

28
NC(=O)[C@H]1CC[C@@H]2NCCC[C@@H]21 C9H16N2O
N -1.870 1.462 2.223
C -0.962 1.897 1.305
O -0.375 2.955 1.434
C -0.676 0.940 0.168
C -0.428 1.670 -1.172
C 0.997 1.282 -1.605
C 1.255 -0.051 -0.921
N 0.646 -1.141 -1.682
C 0.568 -2.379 -0.915
C -0.188 -2.231 0.402
C 0.447 -1.134 1.252
C 0.631 0.161 0.467
H -2.115 2.084 2.972
H -2.454 0.670 2.039
H -1.506 0.237 0.072
H -1.163 1.352 -1.912
H -0.528 2.745 -1.048
H 1.114 1.216 -2.685
H 1.706 2.019 -1.228
H 2.321 -0.275 -0.832
H -0.284 -0.870 -1.979
H 1.593 -2.701 -0.709
H 0.112 -3.145 -1.542
H -0.187 -3.177 0.946
H -1.233 -1.993 0.184
H -0.138 -0.949 2.156
H 1.431 -1.479 1.585
H 1.288 0.835 1.024

### C#CC/C=C/C=N\S, C6H7NS

Harmonic vibrations (cm^-1): 49, 73, 148, 166, 195, 285, 294, 322, 379, 492, 601, 644, 652, 664, 699, 778, 893, 918, 964, 999, 1032, 1059, 1155, 1239, 1273, 1337, 1360, 1386, 1467, 1624, 1696, 2183, 2719, 3032, 3063, 3121, 3151, 3175, 3463
Zero-point energy: 291.6 kJ/mol
Entropy at 298.15 K (vibrations below 60 cm^-1 counted as 60): 396.8 J/(mol K)
Rotational constants (GHz): 3.066, 0.834, 0.658

15
C#CC/C=C/C=N\S C6H7NS
C -0.171 -0.986 2.848
C 0.147 0.034 2.291
C 0.526 1.261 1.599
C 0.408 1.190 0.104
C 0.004 0.123 -0.593
C -0.076 0.158 -2.045
N -0.435 -0.783 -2.842
S -0.882 -2.276 -2.162
H -0.449 -1.881 3.346
H -0.089 2.087 1.966
H 1.555 1.520 1.862
H 0.680 2.097 -0.427
H -0.271 -0.788 -0.074
H 0.200 1.090 -2.532
H -1.147 -2.844 -3.341

### C#CC/C=C\C=N/S, C6H7NS

Harmonic vibrations (cm^-1): 26, 35, 125, 186, 217, 262, 318, 345, 465, 495, 549, 650, 654, 661, 682, 755, 904, 930, 958, 1002, 1008, 1041, 1139, 1238, 1283, 1319, 1372, 1443, 1476, 1610, 1684, 2180, 2718, 3041, 3109, 3149, 3163, 3181, 3465
Zero-point energy: 292.1 kJ/mol
Entropy at 298.15 K (vibrations below 60 cm^-1 counted as 60): 395.8 J/(mol K)
Rotational constants (GHz): 7.022, 0.570, 0.558

15
C#CC/C=C\C=N/S C6H7NS
C 2.906 0.129 -2.291
C 2.187 0.501 -1.399
C 1.289 0.941 -0.330
C -0.150 0.701 -0.691
C -1.055 0.025 0.032
C -0.795 -0.640 1.299
N -1.651 -1.214 2.068
S -3.288 -1.193 1.614
H 3.545 -0.200 -3.072
H 1.439 2.011 -0.167
H 1.562 0.443 0.598
H -0.465 1.134 -1.632
H -2.064 -0.043 -0.357
H 0.226 -0.687 1.661
H -3.687 -1.909 2.667

### C#CC/C=C\C=N\S, C6H7NS

Harmonic vibrations (cm^-1): 24, 105, 128, 137, 202, 273, 293, 320, 392, 418, 530, 586, 649, 658, 755, 795, 931, 953, 960, 995, 1009, 1035, 1158, 1234, 1270, 1318, 1373, 1441, 1475, 1610, 1690, 2179, 2721, 3042, 3072, 3110, 3171, 3192, 3463
Zero-point energy: 291.1 kJ/mol
Entropy at 298.15 K (vibrations below 60 cm^-1 counted as 60): 398.4 J/(mol K)
Rotational constants (GHz): 4.926, 0.569, 0.533

15
C#CC/C=C\C=N\S C6H7NS
C -2.278 -2.016 2.049
C -1.964 -1.189 1.231
C -1.565 -0.172 0.256
C -0.514 0.745 0.819
C 0.690 1.004 0.290
C 1.223 0.430 -0.932
N 2.392 0.787 -1.329
S 2.941 0.062 -2.760
H -2.556 -2.748 2.766
H -1.228 -0.662 -0.655
H -2.446 0.416 -0.011
H -0.781 1.233 1.747
H 1.352 1.696 0.794
H 0.623 -0.294 -1.485
H 4.110 0.706 -2.779

### CC[C@H]1CCOCS1, C6H12OS

Harmonic vibrations (cm^-1): 84, 118, 193, 213, 251, 305, 372, 420, 423, 447, 568, 652, 735, 800, 868, 885, 935, 982, 996, 1028, 1063, 1080, 1127, 1143, 1180, 1210, 1262, 1272, 1303, 1327, 1339, 1346, 1380, 1397, 1413, 1422, 1468, 1478, 1490, 1506, 1507, 1511, 2981, 3000, 3008, 3022, 3027, 3040, 3068, 3085, 3114, 3114, 3124, 3135
Zero-point energy: 461.9 kJ/mol
Entropy at 298.15 K (vibrations below 60 cm^-1 counted as 60): 376.5 J/(mol K)
Rotational constants (GHz): 3.171, 1.244, 0.962

20
CC[C@H]1CCOCS1 C6H12OS
C 1.363 2.074 1.357
C 0.157 1.146 1.376
C 0.169 0.100 0.271
C -0.990 -0.879 0.403
C -1.003 -1.936 -0.689
O -1.147 -1.386 -1.987
C -0.053 -0.584 -2.332
S 0.083 0.928 -1.347
H 1.402 2.655 0.436
H 2.289 1.504 1.429
H 1.330 2.770 2.193
H 0.117 0.614 2.330
H -0.767 1.724 1.300
H 1.116 -0.451 0.307
H -0.915 -1.387 1.369
H -1.931 -0.327 0.384
H -1.844 -2.614 -0.559
H -0.077 -2.525 -0.648
H 0.878 -1.151 -2.228
H -0.180 -0.276 -3.365

### O=C(NCSC1CCCC1)c1cccc2ccccc12, C17H19NOS

Harmonic vibrations (cm^-1): 19, 22, 34, 51, 64, 75, 93, 122, 173, 176, 189, 195, 274, 302, 323, 361, 371, 389, 424, 462, 475, 484, 512, 530, 545, 587, 623, 643, 662, 724, 742, 748, 761, 775, 798, 806, 819, 821, 846, 861, 884, 905, 937, 943, 953, 968, 978, 981, 993, 993, 1004, 1022, 1042, 1067, 1081, 1103, 1118, 1162, 1170, 1171, 1184, 1212, 1220, 1237, 1237, 1258, 1266, 1280, 1283, 1301, 1306, 1327, 1337, 1339, 1344, 1362, 1372, 1408, 1428, 1466, 1472, 1490, 1496, 1500, 1502, 1525, 1539, 1555, 1625, 1635, 1669, 1723, 3029, 3040, 3047, 3057, 3068, 3084, 3095, 3107, 3119, 3126, 3154, 3168, 3177, 3180, 3190, 3204, 3204, 3229, 3636
Zero-point energy: 856.3 kJ/mol
Entropy at 298.15 K (vibrations below 60 cm^-1 counted as 60): 577.4 J/(mol K)
Rotational constants (GHz): 0.600, 0.158, 0.157

39
O=C(NCSC1CCCC1)c1cccc2ccccc12 C17H19NOS
O 0.412 -1.273 0.931
C 0.259 -0.084 1.166
N 1.286 0.727 1.544
C 2.660 0.311 1.437
S 3.511 0.994 -0.010
C 2.610 0.153 -1.328
C 3.063 0.662 -2.697
C 2.548 -0.408 -3.681
C 2.260 -1.666 -2.825
C 2.824 -1.353 -1.435
C -1.066 0.605 1.048
C -1.130 1.817 0.398
C -2.361 2.479 0.207
C -3.515 1.918 0.683
C -3.490 0.676 1.363
C -4.683 0.100 1.867
C -4.656 -1.099 2.528
C -3.431 -1.774 2.713
C -2.259 -1.247 2.233
C -2.256 -0.006 1.545
H 1.096 1.706 1.665
H 2.673 -0.774 1.407
H 3.228 0.655 2.300
H 1.544 0.359 -1.198
H 2.694 1.662 -2.915
H 4.154 0.699 -2.713
H 1.642 -0.068 -4.180
H 3.284 -0.606 -4.458
H 2.695 -2.568 -3.251
H 1.185 -1.831 -2.750
H 2.327 -1.908 -0.642
H 3.897 -1.556 -1.395
H -0.226 2.259 -0.003
H -2.384 3.422 -0.319
H -4.466 2.416 0.544
H -5.616 0.628 1.719
H -5.571 -1.531 2.909
H -3.416 -2.720 3.235
H -1.329 -1.779 2.357